**Computed electron affinities of radicals (isolated molecules, 298.15 K, ±0.6 kcal/mol)**

radical	anion	electron affinity (kcal/mol)
[CH2]C(=O)CC(Cl)CF	[CH2-]C(=O)CC(Cl)CF	54.6
CC1CC(c2ccccc2)CC[C]1C(=O)O	CC1CC(c2ccccc2)CC[C-]1C(=O)O	39.4
CC1CC(c2ccccc2)CCC1C([O])=O	CC1CC(c2ccccc2)CCC1C(=O)[O-]	80.6
[NH]C(=O)C12CCC1CC2	[NH-]C(=O)C12CCC1CC2	66.9